Calculated geometry (isolated molecules, Å, at the energy minimum):

**O[C@@H](c1cccnn1)[C@@H]1CCCCN1, C10H15N3O**

Rotational constants (GHz): 1.462, 0.408, 0.353

29
O[C@@H](c1cccnn1)[C@@H]1CCCCN1
C -1.6502 1.8883 0.6737
H -1.1249 3.8328 1.4732
N -1.2790 -3.1757 -1.5758
C 0.4214 -1.8277 -0.7893
H 0.7516 2.3212 2.0258
C -0.8694 -4.1372 -0.7549
H -2.6662 2.1568 0.3842
C 0.2253 -4.0085 0.0986
C 1.0563 -0.4661 -0.8548
H 0.9665 -0.1092 -1.8878
H 2.6416 0.2960 -0.1356
H -0.8006 3.6419 -0.2437
C 0.8978 -2.8092 0.0834
O 2.4120 -0.5811 -0.4755
C -1.0871 0.8431 -0.2871
H -1.4486 -5.0489 -0.7974
H -1.7113 1.4539 1.6761
N 1.2023 1.7404 0.0901
H 0.5250 -4.8266 0.7372
C 0.6810 2.7436 1.0204
H 0.4001 0.1228 1.0862
N -0.6218 -2.0157 -1.5955
H -1.1237 1.2186 -1.3144
C 0.3607 0.5371 0.0711
H -1.6889 -0.0647 -0.2659
H 1.3350 3.6145 0.9886
H 1.7659 -2.6096 0.6922
C -0.7635 3.1284 0.7220
H 1.1927 2.1408 -0.8451

**O[C@@H](c1cccnn1)[C@H]1CCCCN1, C10H15N3O**

Rotational constants (GHz): 1.549, 0.393, 0.373

29
O[C@@H](c1cccnn1)[C@H]1CCCCN1
H -2.7399 0.5196 -1.7334
C 2.3398 -3.0825 -0.9356
N 2.5710 -0.3618 -0.6330
C 3.2068 -2.2955 -1.6905
H 1.6400 0.3457 1.6807
H 3.8484 -2.7264 -2.4459
C -0.9896 0.0565 -0.5579
C -2.7230 1.7559 0.0429
H -2.1810 2.9010 1.7926
H -0.5281 -0.5494 2.2798
C 0.9231 -0.2394 1.0902
H -1.1848 3.2110 0.3644
H 2.2904 -4.1506 -1.0897
H -3.4209 2.5031 -0.3366
H 0.6148 1.4396 -0.1984
N -0.7515 1.4324 1.4460
H -3.2945 1.0362 0.6334
H -0.4337 -0.4043 -1.3756
C 1.7178 -1.0618 0.1135
H -1.4974 -0.7417 -0.0118
N 3.3179 -0.9780 -1.5467
C -0.0107 0.7485 0.3821
H -0.0852 1.8977 2.0526
H -1.5167 1.7791 -1.7332
H 0.8572 -2.9575 0.6383
O 0.1867 -1.1001 1.9331
C -2.0191 1.0400 -1.1023
C -1.6983 2.4263 0.9389
C 1.5605 -2.4435 0.0019

**O[C@@H](c1cccnn1)[C@@H]1CCCc2ccccc2C1, C16H18N2O**

Rotational constants (GHz): 0.625, 0.260, 0.204

37
O[C@@H](c1cccnn1)[C@@H]1CCCc2ccccc2C1
C -2.4936 -2.4224 3.2005
C -2.3314 0.0767 -0.1220
H 1.5870 -1.7023 1.1775
H -0.2807 -1.5001 -0.1194
H -1.3414 1.0482 -2.4536
H -3.0537 -1.5173 -0.9033
C -0.9016 0.5521 -0.4267
H -1.7202 0.7803 2.4935
C -2.0855 -1.1094 3.4546
C 4.1592 0.1845 0.0538
C -2.0240 -0.2512 2.3855
C 2.1637 0.5629 -1.2769
H -0.1506 -0.9445 -1.7699
H -2.9482 0.9664 0.0571
C -0.9519 1.5619 -1.5712
H -1.8332 -0.7966 4.4569
H 1.0495 0.5781 -3.1085
C -2.3779 -0.7658 1.1326
N -2.7657 -2.0228 0.9643
H -2.5615 -3.1545 3.9927
H 0.7364 2.8105 -1.0645
H 3.9617 -1.2269 1.6611
C 0.3682 2.2407 -1.9221
H 0.1676 2.9631 -2.7159
C 2.1285 -0.9886 0.5687
C 1.4651 -0.3568 -0.4816
H 5.2002 0.3979 0.2511
O -2.8618 -0.6224 -1.2206
H 4.0444 1.5246 -1.6163
N -2.8256 -2.8671 1.9971
H -0.5241 1.0556 0.4713
C 0.0112 -0.6451 -0.7320
H 2.2247 1.8668 -2.9436
C 3.5051 0.8180 -0.9981
C 3.4666 -0.7239 0.8422
C 1.4750 1.2930 -2.3978
H -1.6814 2.3362 -1.3167

**O[C@@H](c1cccnn1)[C@@H]1CN[C@@H](F)C1, C9H12FN3O**

Rotational constants (GHz): 1.637, 0.376, 0.368

26
O[C@@H](c1cccnn1)[C@@H]1CN[C@@H](F)C1
N 2.7337 -0.8270 -2.2020
C 3.6909 -0.1418 -1.5817
N -2.5805 0.2239 1.1745
H -0.3153 -1.9677 1.3449
C -0.5446 -0.9185 1.1793
H 0.3296 -0.3295 1.4516
H 4.2515 1.3929 -0.1780
C -0.3235 0.6191 -0.8440
H 1.8152 1.9179 0.3196
H -0.7535 -1.4615 -0.9415
F -2.3956 -1.7107 2.4598
C -0.9893 -0.6377 -0.2723
C 2.1202 1.1522 -0.3762
C 1.1561 0.4050 -1.0528
H -3.5169 0.3384 1.5371
H 4.6991 -0.4212 -1.8527
O -0.5007 1.7510 -0.0134
H -3.0319 -1.3846 -0.1614
C 3.4380 0.8643 -0.6531
H -2.9061 0.2187 -0.9148
C -2.5005 -0.4305 -0.1400
H -1.3217 1.6168 0.4832
H -0.7624 0.8064 -1.8303
C -1.7423 -0.5342 2.0418
N 1.4609 -0.5475 -1.9336
H -1.5105 0.0057 2.9560

**O[C@@H](c1cccnn1)[C@@H]1CN[C@H](F)C1, C9H12FN3O**

Rotational constants (GHz): 1.590, 0.412, 0.389

26
O[C@@H](c1cccnn1)[C@@H]1CN[C@H](F)C1
H 0.0126 1.8149 -1.1893
C 1.8184 1.6296 0.8929
H 0.2610 -1.2985 0.8036
O 1.0645 0.1349 -1.5757
H -0.3383 1.4602 1.1637
C 0.0967 0.7999 -0.7915
F 2.6884 -1.1190 0.3589
C 2.1385 -0.5733 1.5841
C -1.2642 0.1497 -0.9511
C 0.6457 -0.4609 1.3830
H 3.5574 0.8718 1.8183
H 2.4827 -1.2624 2.3484
N 2.5578 0.7425 1.7971
H -0.6070 -1.4624 -2.2066
H 1.6935 2.6076 1.3520
H -2.9623 -2.4045 -2.3376
C 0.4685 0.9092 0.6885
C -1.4480 -1.0092 -1.7053
C -2.7281 -1.5115 -1.7765
N -3.5019 0.2922 -0.3978
H 1.6259 -0.4110 -1.0128
N -2.2626 0.7731 -0.3260
H -4.7546 -1.1467 -1.1100
H 0.1546 -0.4659 2.3531
H 2.3267 1.7561 -0.0659
C -3.7256 -0.8164 -1.0977

**O[C@@H](c1cccs1)[C@@H]1CCCc2cnoc21, C12H13NO2S**

Rotational constants (GHz): 1.067, 0.295, 0.254

29
O[C@@H](c1cccs1)[C@@H]1CCCc2cnoc21
H 2.4408 -0.7839 -1.2253
C 2.3260 0.1368 -0.6480
C 2.2169 1.3216 -1.6121
C -1.1193 -1.3539 3.8225
H -2.6385 -0.1452 -1.2788
S -1.4506 -2.5866 1.6073
C -0.1770 -0.3184 -0.5552
H 3.2176 0.2417 -0.0305
C -1.2237 -2.6124 3.3047
H 2.3660 2.2586 -1.0700
C 0.8624 1.2988 -2.2410
H 0.7507 2.6265 -4.0698
H -0.1541 -1.3687 -0.8649
H 1.2428 -0.7567 1.0006
H -1.1629 0.7103 3.0104
H 0.9335 0.9557 0.7779
H -1.5649 0.9384 0.5079
C 0.2950 1.9366 -3.3781
O -1.2586 0.7107 -2.5323
H 2.9975 1.2681 -2.3715
N -0.9551 1.6044 -3.5670
C -1.4632 -0.1282 0.2716
C 1.0910 0.0125 0.2448
C -1.3957 -0.8686 1.5664
O -2.5992 -0.5990 -0.4311
C -1.2182 -0.3513 2.8184
H -0.9892 -1.1507 4.8737
H -1.2077 -3.5511 3.8320
C -0.1623 0.5539 -1.7627